Calculated proton affinities of O=C1CC(CO)CCN1Cc1ccccc1 (isolated molecules, 298.15 K, ±0.6 kcal/mol):

{"ion_formed": "OCC1CCN(Cc2ccccc2)C(=[OH+])C1", "atom": "O", "proton_affinity_kcal_per_mol": 227.2}